**Conformers, computed (gas phase, atoms numbered as in the SMILES, hydrogens last, from a machine-learned potential, ±0.4 kJ/mol)**

C=C[C@H](S/C=C\C1CCC1)C(C)C

| conformer | shape | ΔE (kJ/mol) |
| --- | --- | --- |
| 1 | C1-C2-C3-S4 -113°; C2-C3-S4-C5 63°; C3-S4-C5-C6 149°; C5-C6-C7-C8 115°; C2-C3-C11-C12 -56° | 0.00 |
| 2 | C1-C2-C3-S4 -117°; C2-C3-S4-C5 67°; C3-S4-C5-C6 150°; C5-C6-C7-C8 -143°; C2-C3-C11-C12 -169° | 2.48 |
| 3 | C1-C2-C3-S4 109°; C2-C3-S4-C5 -69°; C3-S4-C5-C6 -138°; C5-C6-C7-C8 138°; C2-C3-C11-C12 173° | 4.17 |
| 4 | C1-C2-C3-S4 -116°; C2-C3-S4-C5 65°; C3-S4-C5-C6 70°; C5-C6-C7-C8 -118°; C2-C3-C11-C12 58° | 6.68 |
| 5 | C1-C2-C3-S4 9°; C2-C3-S4-C5 68°; C3-S4-C5-C6 178°; C5-C6-C7-C8 -174°; C2-C3-C11-C12 63° | 9.47 |

C=C[C@H](S/C=C/C1CCC1)c1ccc(N)cc1

| conformer | shape | ΔE (kJ/mol) |
| --- | --- | --- |
| 1 | C1-C2-C3-S4 -107°; C2-C3-S4-C5 -169°; C3-S4-C5-C6 117°; C5-C6-C7-C8 14°; C2-C3-C11-C12 -127° | 0.00 |
| 2 | C1-C2-C3-S4 -110°; C2-C3-S4-C5 -172°; C3-S4-C5-C6 -139°; C5-C6-C7-C8 -131°; C2-C3-C11-C12 65° | 1.07 |
| 3 | C1-C2-C3-S4 -116°; C2-C3-S4-C5 59°; C3-S4-C5-C6 -154°; C5-C6-C7-C8 -134°; C2-C3-C11-C12 -125° | 1.83 |
| 4 | C1-C2-C3-S4 6°; C2-C3-S4-C5 -180°; C3-S4-C5-C6 -134°; C5-C6-C7-C8 -130°; C2-C3-C11-C12 55° | 2.74 |
| 5 | C1-C2-C3-S4 132°; C2-C3-S4-C5 63°; C3-S4-C5-C6 -140°; C5-C6-C7-C8 124°; C2-C3-C11-C12 -115° | 4.88 |

C=C[C@H](S/C=C\C1CCC1)c1ccc(N)cc1

| conformer | shape | ΔE (kJ/mol) |
| --- | --- | --- |
| 1 | C1-C2-C3-S4 124°; C2-C3-S4-C5 171°; C3-S4-C5-C6 -152°; C5-C6-C7-C8 -115°; C2-C3-C11-C12 -105° | 0.00 |
| 2 | C1-C2-C3-S4 -114°; C2-C3-S4-C5 63°; C3-S4-C5-C6 -163°; C5-C6-C7-C8 -111°; C2-C3-C11-C12 -122° | 0.79 |
| 3 | C1-C2-C3-S4 5°; C2-C3-S4-C5 68°; C3-S4-C5-C6 173°; C5-C6-C7-C8 -136°; C2-C3-C11-C12 -143° | 2.25 |
| 4 | C1-C2-C3-S4 -116°; C2-C3-S4-C5 61°; C3-S4-C5-C6 -175°; C5-C6-C7-C8 180°; C2-C3-C11-C12 -120° | 3.06 |
| 5 | C1-C2-C3-S4 125°; C2-C3-S4-C5 172°; C3-S4-C5-C6 160°; C5-C6-C7-C8 -180°; C2-C3-C11-C12 76° | 4.66 |

C=C[C@H](S/C=C/[C@@H]1CO1)C(F)(F)F

| conformer | shape | ΔE (kJ/mol) |
| --- | --- | --- |
| 1 | C1-C2-C3-S4 -114°; C2-C3-S4-C5 67°; C3-S4-C5-C6 142°; C5-C6-C7-C8 -151°; C2-C3-C10-F11 -178° | 0.00 |
| 2 | C1-C2-C3-S4 -113°; C2-C3-S4-C5 -48°; C3-S4-C5-C6 133°; C5-C6-C7-C8 -151°; C2-C3-C10-F11 -176° | 0.32 |
| 3 | C1-C2-C3-S4 -112°; C2-C3-S4-C5 -47°; C3-S4-C5-C6 142°; C5-C6-C7-C8 76°; C2-C3-C10-F11 -176° | 3.54 |

C=C[C@H](S/C=C\[C@H]1CO1)C(F)(F)F

| conformer | shape | ΔE (kJ/mol) |
| --- | --- | --- |
| 1 | C1-C2-C3-S4 -114°; C2-C3-S4-C5 -50°; C3-S4-C5-C6 135°; C5-C6-C7-C8 143°; C2-C3-C10-F11 61° | 0.00 |
| 2 | C1-C2-C3-S4 -116°; C2-C3-S4-C5 68°; C3-S4-C5-C6 -166°; C5-C6-C7-C8 64°; C2-C3-C10-F11 -58° | 7.13 |
| 3 | C1-C2-C3-S4 -114°; C2-C3-S4-C5 71°; C3-S4-C5-C6 -156°; C5-C6-C7-C8 64°; C2-C3-C10-F11 62° | 7.21 |
| 4 | C1-C2-C3-S4 -122°; C2-C3-S4-C5 155°; C3-S4-C5-C6 -160°; C5-C6-C7-C8 65°; C2-C3-C10-F11 178° | 7.69 |
| 5 | C1-C2-C3-S4 -120°; C2-C3-S4-C5 158°; C3-S4-C5-C6 -179°; C5-C6-C7-C8 87°; C2-C3-C10-F11 -62° | 8.18 |

C=C[C@H](S/C=C/[C@H]1CO1)C(N)=O

| conformer | shape | ΔE (kJ/mol) |
| --- | --- | --- |
| 1 | C1-C2-C3-S4 -119°; C2-C3-S4-C5 -176°; C3-S4-C5-C6 163°; C5-C6-C7-C8 -66°; C2-C3-C10-N11 79° | 0.00 |
| 2 | C1-C2-C3-S4 -108°; C2-C3-S4-C5 66°; C3-S4-C5-C6 149°; C5-C6-C7-C8 -66°; C2-C3-C10-N11 178° | 0.13 |
| 3 | C1-C2-C3-S4 118°; C2-C3-S4-C5 170°; C3-S4-C5-C6 -142°; C5-C6-C7-C8 -68°; C2-C3-C10-N11 88° | 0.19 |
| 4 | C1-C2-C3-S4 -109°; C2-C3-S4-C5 -73°; C3-S4-C5-C6 -122°; C5-C6-C7-C8 -64°; C2-C3-C10-N11 -162° | 0.49 |
| 5 | C1-C2-C3-S4 -110°; C2-C3-S4-C5 67°; C3-S4-C5-C6 147°; C5-C6-C7-C8 40°; C2-C3-C10-N11 177° | 7.28 |